**Reaction enthalpies from bond strengths (calculated, gas phase, 298.15 K, bond dissociation enthalpies in kJ/mol, from a machine-learned potential, ±2 kJ/mol)**

Cc1nnc(C(C)C)o1 + ClCl (chlorine) → Cl (hydrogen chloride) + Cc1nnc(C(C)(C)Cl)o1
Broken: H-C in Cc1nnc(C(C)C)o1 359.2, Cl-Cl in ClCl (chlorine) 242.0
Formed: H-Cl in Cl (hydrogen chloride) 431.1, C-Cl in Cc1nnc(C(C)(C)Cl)o1 293.2
ΔH = 601.2 - 724.3 = -123.1 kJ/mol